Conformers (calculated, isolated molecules, atoms numbered as in the SMILES, hydrogens last, ±0.4 kJ/mol)

CP(C)c1cnc2c(c1)COCC2:

conformer: shape; energy above the lowest (kJ/mol)
1: C1-P2-C4-C5 127°; 0.0
2: C1-P2-C4-C5 50°; 0.0
3: C1-P2-C4-C5 -6°; 1.0

CP(C)c1cnc2c(n1)C[C@@H](C#Cc1ccccc1)N2:

1: C1-P2-C4-C5 130°; 0.0
2: C1-P2-C4-C5 129°; 0.1
3: C1-P2-C4-C5 130°; 2.6
4: C1-P2-C4-C5 -129°; 3.2

CP(C)c1cnc2ccccc2c1:

1: C1-P2-C4-C5 51°; 0.0
2: C1-P2-C4-C5 129°; 2.6
3: C1-P2-C4-C5 28°; 4.0

CP(C)c1cncc([C@@](C)(S)C2CCC2)c1:

conformer: shape | energy above the lowest (kJ/mol)
1: C1-P2-C4-C5 -171°; C7-C8-C9-C10 12°; C8-C9-S11-H28 -174°; C8-C9-C12-C13 -177° | 0.0
2: C1-P2-C4-C5 168°; C7-C8-C9-C10 24°; C8-C9-S11-H28 -61°; C8-C9-C12-C13 -52° | 0.2
3: C1-P2-C4-C5 126°; C7-C8-C9-C10 11°; C8-C9-S11-H28 -62°; C8-C9-C12-C13 63° | 0.8
4: C1-P2-C4-C5 134°; C7-C8-C9-C10 24°; C8-C9-S11-H28 -61°; C8-C9-C12-C13 -52° | 1.0
5: C1-P2-C4-C5 50°; C7-C8-C9-C10 14°; C8-C9-S11-H28 -59°; C8-C9-C12-C13 -177° | 1.0